Calculated bond lengths and angles of COC(=O)N1CN[C@@H]2CCCC[C@@]23CCC[C@H]13 (isolated molecules, atoms numbered as in the SMILES, hydrogens last)

bond     length (Å)
C1-O2    1.428
O2-C3    1.357
C3=O4    1.211
C3-N5    1.359
N5-C6    1.472
C6-N7    1.440
N7-C8    1.468
C8-C9    1.523
C9-C10   1.526
C10-C11  1.524
C11-C12  1.528
C12-C13  1.535
C13-C14  1.531
C14-C15  1.550
C15-C16  1.549
C16-C17  1.523
C17-N5   1.453
C13-C8   1.534
C17-C13  1.540

angle       value (degrees)
C1-O2-C3    113.5
O2-C3-O4    122.4
O2-C3-N5    111.2
O4-C3-N5    126.3
C3-N5-C6    122.9
C3-N5-C17   123.3
C6-N5-C17   110.5
N5-C6-N7    113.5
C6-N7-C8    113.8
N7-C8-C9    109.6
N7-C8-C13   111.3
C9-C8-C13   112.5
C8-C9-C10   111.9
C9-C10-C11  110.8